**Geometry of CC(C)(C)[C@]1([C@@H](S)NCC(N)=O)CO[C@H]1O, C10H20N2O3S, calculated (gas phase, Å, at the energy minimum)**

Rotational constants (GHz): 0.725, 0.339, 0.316

36
CC(C)(C)[C@]1([C@@H](S)NCC(N)=O)CO[C@H]1O
C 0.5774 1.8333 -1.4302
C 0.4547 1.6870 0.0947
C -1.0103 1.9068 0.4777
C 1.2568 2.8343 0.7208
C 1.0333 0.3188 0.5524
C 0.1486 -0.9481 0.4852
S -1.1237 -1.1205 1.8201
N -0.2978 -1.2320 -0.8653
C -1.0521 -2.4633 -1.0127
C -2.5493 -2.2229 -0.8658
N -3.3020 -3.3238 -0.6404
O -3.0248 -1.1132 -1.0295
C 1.8386 0.1712 1.8651
O 2.8653 -0.5805 1.1813
C 2.4046 -0.0538 -0.0806
O 2.4800 -0.9281 -1.1348
H 0.2027 2.8145 -1.7236
H 1.6121 1.7572 -1.7618
H 0.0044 1.0878 -1.9774
H -1.6843 1.2234 -0.0407
H -1.2995 2.9188 0.1902
H -1.1659 1.8038 1.5507
H 1.1014 2.8899 1.7977
H 0.9228 3.7777 0.2880
H 2.3267 2.7449 0.5327
H 0.8198 -1.7639 0.7676
H -2.0759 -0.3642 1.2707
H -0.8928 -0.4819 -1.2005
H -0.7030 -3.2051 -0.2950
H -0.8946 -2.8673 -2.0153
H -2.8790 -4.1751 -0.3235
H -4.2869 -3.1953 -0.4928
H 2.2324 1.1035 2.2646
H 1.3746 -0.4065 2.6621
H 3.0050 0.8264 -0.3221
H 1.5808 -1.2537 -1.3096